Vibrations of CS[C@H]1[C@H](NC(=O)[C@@H]2CCS[C@H]3CCCC[C@H]3CC2)CO[C@H]1C, C18H31NO2S2, computed (gas phase, harmonic)

Vibrational wavenumbers, cm⁻¹: 9, 24, 28, 34, 69, 79, 92, 96, 110, 138, 144, 160, 180, 195, 206, 232, 242, 251, 263, 276, 284, 298, 308, 322, 349, 370, 379, 390, 401, 419, 455, 470, 473, 499, 513, 578, 589, 624, 661, 704, 738, 745, 754, 761, 772, 801, 822, 835, 852, 861, 865, 888, 911, 915, 922, 928, 948, 964, 975, 982, 994, 997, 1009, 1026, 1028, 1038, 1054, 1059, 1087, 1098, 1101, 1110, 1130, 1134, 1140, 1157, 1163, 1164, 1197, 1210, 1221, 1226, 1230, 1244, 1257, 1261, 1272, 1274, 1291, 1302, 1305, 1316, 1319, 1342, 1344, 1351, 1356, 1363, 1367, 1369, 1379, 1380, 1384, 1389, 1391, 1394, 1397, 1407, 1416, 1436, 1466, 1473, 1482, 1486, 1487, 1488, 1489, 1492, 1495, 1504, 1507, 1507, 1519, 1535, 1720, 2999, 3017, 3019, 3020, 3026, 3027, 3029, 3033, 3034, 3042, 3042, 3046, 3049, 3054, 3068, 3071, 3073, 3075, 3079, 3082, 3085, 3090, 3100, 3110, 3116, 3124, 3128, 3133, 3139, 3153, 3624
Zero-point energy: 1252 kJ/mol
Entropy at 298.15 K (vibrations below 60 cm^-1 counted as 60): 676.3 J/(mol K)
Rotational constants (GHz): 0.447, 0.107, 0.096